Conformers of C=CN[C@@H]1CC(F)(F)[C@@H]2CCCC[C@@]12N (computed, gas phase, atoms numbered as in the SMILES, hydrogens last, machine-learned potential, ±0.4 kJ/mol)

| conformer | shape | relative energy (kJ/mol) |
| --- | --- | --- |
| 1 | C1-C2-N3-C4 -11°; C2-N3-C4-C5 -66°; C13-C14-N15-H32 -156°; C6 on C9 equatorial; N15 on C14 axial; C4 on C14 equatorial | 0.00 |
| 2 | C1-C2-N3-C4 -147°; C2-N3-C4-C5 -171°; C13-C14-N15-H32 -75°; C6 on C9 equatorial; N15 on C14 axial; C4 on C14 equatorial | 8.27 |
| 3 | C1-C2-N3-C4 9°; C2-N3-C4-C5 -158°; C13-C14-N15-H32 -74°; C6 on C9 equatorial; N15 on C14 axial; C4 on C14 equatorial | 8.66 |
| 4 | C1-C2-N3-C4 144°; C2-N3-C4-C5 -80°; C13-C14-N15-H32 37°; C6 on C9 equatorial; N15 on C14 axial; C4 on C14 equatorial | 10.71 |
| 5 | C1-C2-N3-C4 -142°; C2-N3-C4-C5 -56°; C13-C14-N15-H32 84°; C6 on C9 equatorial; N15 on C14 axial; C4 on C14 equatorial | 13.39 |